Calculated reaction energies (isolated molecules, 298.15 K, from a machine-learned potential, ±3 kJ/mol)

reaction	reaction enthalpy (kJ/mol)	Gibbs energy of reaction (kJ/mol)
CN(C)CC(O)=CC#N + hydrogen chloride (Cl) -> CN(C)CC(O)(Cl)CC#N	-37.8	7.6
CN(C)CC(O)=CC#N + methane (C) -> CC(O)=CC#N + trimethylamine (CN(C)C)	20.8	13.5
CN(C)CC(O)=CC#N + methane (C) -> CCN(C)C + N#CC=CO	46.4	36.2
CN(C)CC(O)=CC#N + hydrogen chloride (Cl) -> CN(C)CC(O)C(Cl)C#N	4.8	49.0
CN(C)CC(O)=CC#N + hydrogen bromide (Br) -> CN(C)CC(O)(Br)CC#N	-42.4	3.0
CN(C)CC(O)=CC#N + hydrogen bromide (Br) -> CN(C)CC(O)C(Br)C#N	-6.1	38.3
CN(C)CC(O)=CC#N + bromine (BrBr) -> CN(C)CC(O)(Br)C(Br)C#N	-62.6	-14.2
CN(C)CC(O)=CC#N + water (O) -> CN(C)CC(O)(O)CC#N	-44.7	3.0
CC(=O)CC1C=CCCC1 + hydrogen cyanide (C#N) -> CC(O)(C#N)CC1C=CCCC1	-36.1	13.9
CC(=O)CC1C=CCCC1 + water (O) -> CC(O)(O)CC1C=CCCC1	-14.7	37.0
CC(=O)CC1C=CCCC1 + methylamine (CN) -> CN=C(C)CC1C=CCCC1 + water (O)	2.6	7.5
CC(=O)CC1C=CCCC1 + chlorine (ClCl) -> CC(=O)CC1C=CCCC1Cl + hydrogen chloride (Cl)	-136.3	-131.6
CC(=O)CC1C=CCCC1 + hydroxylamine (NO) -> CC(CC1C=CCCC1)=NO + water (O)	-44.8	-38.5
CC(=O)CC1C=CCCC1 + chlorine (ClCl) -> CC(=O)C(Cl)C1C=CCCC1 + hydrogen chloride (Cl)	-117.4	-115.1
CC(=O)CC1C=CCCC1 + methane (C) -> acetaldehyde (CC=O) + CCC1C=CCCC1	42.6	34.8
CC(=O)CC1C=CCCC1 + water (O) -> CC(=O)CC1CCCC(O)C1	-46.8	1.2